Conformers (calculated, isolated molecules, atoms numbered as in the SMILES, hydrogens last, machine-learned potential, ±0.004 eV)

**COC(=O)CSC(=O)CF**

| conformer | shape | relative energy (eV) |
| --- | --- | --- |
| 1 | C1-O2-C3-O4 2°; O2-C3-C5-S6 23°; C3-C5-S6-C7 63°; C5-S6-C7-O8 -1°; S6-C7-C9-F10 -2° | 0.000 |
| 2 | C1-O2-C3-O4 0°; O2-C3-C5-S6 179°; C3-C5-S6-C7 -179°; C5-S6-C7-O8 0°; S6-C7-C9-F10 0° | 0.021 |
| 3 | C1-O2-C3-O4 -1°; O2-C3-C5-S6 -167°; C3-C5-S6-C7 66°; C5-S6-C7-O8 7°; S6-C7-C9-F10 -161° | 0.055 |

**OB(O)c1ccnn1C#CC1CCCCC1**

| conformer | shape | relative energy (eV) |
| --- | --- | --- |
| 1 | H17-O1-B2-O3 -180°; O1-B2-O3-H18 0°; O1-B2-C4-C5 -180°; C10 on C11 equatorial | 0.000 |
| 2 | H17-O1-B2-O3 0°; O1-B2-O3-H18 -180°; O1-B2-C4-C5 1°; C10 on C11 axial | 0.005 |
| 3 | H17-O1-B2-O3 0°; O1-B2-O3-H18 0°; O1-B2-C4-C5 -1°; C10 on C11 equatorial | 0.277 |

**O=C(CCO)/N=C/Br**

| conformer | shape | relative energy (eV) |
| --- | --- | --- |
| 1 | O1-C2-C3-C4 -2°; C2-C3-C4-O5 -62°; C3-C4-O5-H13 71°; O1-C2-N6-C7 55°; hydrogen bond O5-H···O1 2.24 Å | 0.000 |
| 2 | O1-C2-C3-C4 -125°; C2-C3-C4-O5 -76°; C3-C4-O5-H13 60°; O1-C2-N6-C7 -44°; hydrogen bond O5-H···N6 2.12 Å | 0.050 |
| 3 | O1-C2-C3-C4 140°; C2-C3-C4-O5 -56°; C3-C4-O5-H13 180°; O1-C2-N6-C7 -67° | 0.057 |
| 4 | O1-C2-C3-C4 -64°; C2-C3-C4-O5 -60°; C3-C4-O5-H13 176°; O1-C2-N6-C7 78° | 0.069 |
| 5 | O1-C2-C3-C4 0°; C2-C3-C4-O5 -179°; C3-C4-O5-H13 180°; O1-C2-N6-C7 -1° | 0.152 |